## Bond dissociation enthalpies (computed, isolated molecules, 298.15 K, some bonds left out, from a machine-learned potential, ±0.5 kcal/mol)

### CC(=O)c1cnsn1

| bond | radicals formed | bond dissociation enthalpy (kcal/mol) |
| --- | --- | --- |
| C-C | [CH3] + O=[C]c1cnsn1 | 89.2 |
| C-C | C[C]=O + [c]1cnsn1 | 98.6 |
| C-H | [CH2]C(=O)c1cnsn1 + [H] | 95.8 |
| C-H | CC(=O)c1[c]nsn1 + [H] | 114.6 |

### CC(=O)c1coc(Cl)c1C(F)(F)F

| bond | radicals formed | bond dissociation enthalpy (kcal/mol) |
| --- | --- | --- |
| C-C | [CH3] + O=[C]c1coc(Cl)c1C(F)(F)F | 85.3 |
| C-C | C[C]=O + FC(F)(F)c1[c]coc1Cl | 103.5 |
| C-Cl | CC(=O)c1co[c]c1C(F)(F)F + [Cl] | 99.7 |
| C-C | CC(=O)c1[c]c(Cl)oc1 + F[C](F)F | 113.8 |
| C-F | CC(=O)c1coc(Cl)c1[C](F)F + [F] | 121.0 |
| C-H | [CH2]C(=O)c1coc(Cl)c1C(F)(F)F + [H] | 96.2 |
| C-H | CC(=O)c1[c]oc(Cl)c1C(F)(F)F + [H] | 120.6 |

### CC(=O)c1coc(S(=O)(=O)c2cncc3c2CCC3)c1

| bond | radicals formed | bond dissociation enthalpy (kcal/mol) |
| --- | --- | --- |
| C-C | [CH3] + O=[C]c1coc(S(=O)(=O)c2cncc3c2CCC3)c1 | 86.2 |
| C-C | C[C]=O + O=S(=O)(c1c[c]co1)c1cncc2c1CCC2 | 105.0 |
| C-S | CC(=O)c1c[c]oc1 + O=[S](=O)c1cncc2c1CCC2 | 85.8 |
| C-S | CC(=O)c1coc([S](=O)=O)c1 + [c]1cncc2c1CCC2 | 84.6 |
| C-H | [CH2]C(=O)c1coc(S(=O)(=O)c2cncc3c2CCC3)c1 + [H] | 96.6 |
| C-H | CC(=O)c1[c]oc(S(=O)(=O)c2cncc3c2CCC3)c1 + [H] | 119.7 |
| C-H | CC(=O)c1coc(S(=O)(=O)c2[c]ncc3c2CCC3)c1 + [H] | 109.3 |
| C-H | CC(=O)c1coc(S(=O)(=O)c2cn[c]c3c2CCC3)c1 + [H] | 107.4 |
| C-H | CC(=O)c1coc(S(=O)(=O)c2cncc3c2[CH]CC3)c1 + [H] | 87.3 |
| C-H | CC(=O)c1coc(S(=O)(=O)c2cncc3c2C[CH]C3)c1 + [H] | 97.3 |
| C-H | CC(=O)c1coc(S(=O)(=O)c2cncc3c2CC[CH]3)c1 + [H] | 87.6 |
| C-H | CC(=O)c1[c]c(S(=O)(=O)c2cncc3c2CCC3)oc1 + [H] | 122.0 |

### CC(=O)c1conn1

| bond | radicals formed | bond dissociation enthalpy (kcal/mol) |
| --- | --- | --- |
| C-C | [CH3] + O=[C]c1conn1 | 88.5 |
| C-C | C[C]=O + [c]1conn1 | 107.1 |
| C-H | [CH2]C(=O)c1conn1 + [H] | 95.9 |

### CC(=O)c1csc(C(F)F)c1

| bond | radicals formed | bond dissociation enthalpy (kcal/mol) |
| --- | --- | --- |
| C-C | [CH3] + O=[C]c1csc(C(F)F)c1 | 86.0 |
| C-C | C[C]=O + FC(F)c1c[c]cs1 | 101.7 |
| C-C | CC(=O)c1c[c]sc1 + F[CH]F | 109.6 |
| C-F | CC(=O)c1csc([CH]F)c1 + [F] | 107.0 |
| C-H | [CH2]C(=O)c1csc(C(F)F)c1 + [H] | 96.7 |
| C-H | CC(=O)c1[c]sc(C(F)F)c1 + [H] | 117.4 |
| C-H | CC(=O)c1csc([C](F)F)c1 + [H] | 93.8 |
| C-H | CC(=O)c1[c]c(C(F)F)sc1 + [H] | 116.4 |

### CC(=O)c1csnn1

| bond | radicals formed | bond dissociation enthalpy (kcal/mol) |
| --- | --- | --- |
| C-C | [CH3] + O=[C]c1csnn1 | 88.9 |
| C-C | C[C]=O + [c]1csnn1 | 102.3 |
| C-H | [CH2]C(=O)c1csnn1 + [H] | 95.7 |
| C-H | CC(=O)c1[c]snn1 + [H] | 120.3 |

### CC(=O)c1n[nH]c(Br)n1

| bond | radicals formed | bond dissociation enthalpy (kcal/mol) |
| --- | --- | --- |
| C-C | [CH3] + O=[C]c1n[nH]c(Br)n1 | 87.6 |
| C-C | C[C]=O + Brc1n[c]n[nH]1 | 101.9 |
| C-Br | CC(=O)c1n[c][nH]n1 + [Br] | 84.2 |
| C-H | [CH2]C(=O)c1n[nH]c(Br)n1 + [H] | 95.5 |
| N-H | CC(=O)C1=N[N]C(Br)=N1 + [H] | 105.5 |

### CC(=O)c1nc(Cl)n(C(=O)NC(C)(C)C)n1

| bond | radicals formed | bond dissociation enthalpy (kcal/mol) |
| --- | --- | --- |
| C-C | [CH3] + CC(C)(C)NC(=O)n1nc([C]=O)nc1Cl | 88.5 |
| C-C | C[C]=O + CC(C)(C)NC(=O)n1n[c]nc1Cl | 102.1 |
| C-Cl | CC(=O)c1n[c]n(C(=O)NC(C)(C)C)n1 + [Cl] | 97.3 |
| C-N | CC(=O)C1=N[N]C(Cl)=N1 + CC(C)(C)N[C]=O | 93.4 |
| C-N | CC(=O)c1nc(Cl)n([C]=O)n1 + CC(C)(C)[NH] | 105.8 |
| C-C | C[C](C)NC(=O)n1nc(C(C)=O)nc1Cl + [CH3] | 85.1 |
| C-H | [CH2]C(=O)c1nc(Cl)n(C(=O)NC(C)(C)C)n1 + [H] | 95.4 |
| N-H | CC(=O)c1nc(Cl)n(C(=O)[N]C(C)(C)C)n1 + [H] | 112.2 |
| C-H | [CH2]C(C)(C)NC(=O)n1nc(C(C)=O)nc1Cl + [H] | 103.6 |